Calculated positions (Å), a relaxed molecule. Atoms in the order of the SMILES, hydrogens last

22
C9H12O
C 1.835 -0.105 1.452
C 1.497 0.931 0.676
C 2.506 1.942 0.209
C 0.107 1.201 0.285
C -0.827 0.332 -0.162
C -2.151 0.944 -0.400
O -3.160 0.349 -0.708
C -0.587 -1.102 -0.408
C -1.579 -2.168 0.008
C -1.353 -1.893 -1.444
H 2.862 -0.257 1.756
H 1.093 -0.799 1.821
H 3.500 1.704 0.580
H 2.236 2.941 0.557
H 2.540 1.980 -0.880
H -0.190 2.245 0.344
H -2.170 2.039 -0.252
H 0.450 -1.384 -0.306
H -1.170 -3.070 0.437
H -2.515 -1.831 0.423
H -2.147 -1.396 -1.975
H -0.775 -2.604 -2.014

Bonds of each atom but hydrogen, with their lengths:
C1: C2 1.338, H11 1.082, H12 1.081
C2: C1 1.338, C3 1.503, C4 1.469
C3: C2 1.503, H13 1.087, H14 1.092, H15 1.090
C4: C2 1.469, C5 1.352, H16 1.087
C5: C4 1.352, C6 1.478, C8 1.475
C6: C5 1.478, O7 1.211, H17 1.105
O7: C6 1.211
C8: C5 1.475, C9 1.514, C10 1.512, H18 1.079
C9: C8 1.514, C10 1.495, H19 1.079, H20 1.078
C10: C8 1.512, C9 1.495, H21 1.077, H22 1.079

Double bonds: C1=C2, C4=C5, C6=O7

C4=C5 E: C2 and C6 on opposite sides

SMILES: C=C(C)/C=C(/C=O)C1CC1